**Bond strengths of C[Si](C)(C)CSSCc1ccc(C(F)(F)F)cc1, computed (gas phase, 298.15 K, machine-learned potential, ±3 kJ/mol)**

bond	radicals formed	bond dissociation enthalpy (kJ/mol)
C-F	C[Si](C)(C)CSSCc1ccc([C](F)F)cc1 + fluorine atom, [F]	499.2
C-H	C[Si](C)(C)CSSCc1c[c]c(C(F)(F)F)cc1 + hydrogen atom, [H]	476.7
C-H	C[Si](C)(C)CSSCc1[c]cc(C(F)(F)F)cc1 + hydrogen atom, [H]	476.2
C-C	C[Si](C)(C)CSSCc1cc[c]cc1 + F[C](F)F	465.2
C-H	[CH2][Si](C)(C)CSSCc1ccc(C(F)(F)F)cc1 + hydrogen atom, [H]	423.8
C-C	[CH2]SSC[Si](C)(C)C + FC(F)(F)c1cc[c]cc1	421.0
C-Si	methyl radical, [CH3] + C[Si](C)CSSCc1ccc(C(F)(F)F)cc1	388.7
C-H	C[Si](C)(C)[CH]SSCc1ccc(C(F)(F)F)cc1 + hydrogen atom, [H]	382.8
C-Si	C[Si](C)C + [CH2]SSCc1ccc(C(F)(F)F)cc1	371.2
C-H	C[Si](C)(C)CSS[CH]c1ccc(C(F)(F)F)cc1 + hydrogen atom, [H]	364.9
S-S	C[Si](C)(C)C[S] + FC(F)(F)c1ccc(C[S])cc1	279.9
C-S	[CH2][Si](C)(C)C + FC(F)(F)c1ccc(CS[S])cc1	256.6
C-S	C[Si](C)(C)CS[S] + [CH2]c1ccc(C(F)(F)F)cc1	206.9